## Calculated isomers (gas phase, 298.15 K)

### C8H15NO (±0.8 kJ/mol)

isomer: ΔH relative to the lowest isomer listed (kJ/mol)
C=C[C@H](N)C[C@@H](C=C)OC: 0
C=C[C@H](N)C[C@H](C=C)OC: 2

### C11H17FOSi (±3 kJ/mol)

CC(C)(C)CO[SiH2]c1ccc(F)cc1: 18
C[Si](C)(C)C[C@H](O)c1ccc(F)cc1: 25
CCc1cc([Si](C)(C)C)c(F)cc1O: 0

### C9H13NO (±0.9 kJ/mol)

C#CC/C=C\OCC(=C)CN: 0
C#CC/C=C/OCC(=C)CN: 1

### C11H22N4O (±1.1 kJ/mol)

CN[C@@H]1CC[C@@H](NCO/N=C\[C@H]2CN2)CC1: 6
CN[C@@H]1CC[C@@H](NCO/N=C/[C@H]2CN2)CC1: 0
CN[C@@H]1CC[C@H](NCO/N=C\[C@H]2CN2)CC1: 5
CN[C@@H]1CC[C@H](NCO/N=C/[C@H]2CN2)CC1: 9